Calculated enthalpies of isomers (gas phase, 298.15 K)

**C14H13F2NO (±0.012 eV)**

| isomer | relative enthalpy (eV) |
| --- | --- |
| C=C[C@@H](OC/C=C\C(F)F)c1ccc(C#N)cc1 | 0.090 |
| C=C[C@@H](OC/C=C/C(F)F)c1ccc(C#N)cc1 | 0.000 |

**C9H8NP (±0.009 eV)**

| isomer | relative enthalpy (eV) |
| --- | --- |
| N#Cc1ccc(/C=C\P)cc1 | 0.055 |
| N#Cc1ccc(/C=C/P)cc1 | 0.000 |

**C6H9NO3 (±0.02 eV)**

| isomer | relative enthalpy (eV) |
| --- | --- |
| O=C(CC1CC1)C[N+](=O)[O-] | 4.146 |
| COCC(=O)/N=C/C(C)=O | 1.702 |
| CN(CC=O)C(=O)CC=O | 1.014 |
| CCC(=O)/N=C\C(=O)OC | 0.816 |
| CC(=O)NCC(=O)CC=O | 0.381 |
| C/C=N/C(=O)CCC(=O)O | 0.000 |

**C8H5ClO2 (±0.02 eV)**

| isomer | relative enthalpy (eV) |
| --- | --- |
| Clc1ccc(-c2ccco2)o1 | 1.142 |
| O=CC(=O)c1ccc(Cl)cc1 | 0.347 |
| Oc1ccc2cc(Cl)oc2c1 | 0.188 |
| Oc1cc2ccc(Cl)cc2o1 | 0.012 |
| O=C(Cl)C(=O)c1ccccc1 | 0.000 |

**C11H12ClN7O5 (±0.015 eV)**

| isomer | relative enthalpy (eV) |
| --- | --- |
| CCO[C@@H]1N[C@]2(Cl)[C@@H]1O[C@@H](C(=O)n1nnc(C#N)n1)N2C(=O)OC | 1.960 |
| CCO[C@@H]1N[C@]2(Cl)[C@@H]1O[C@H](C(=O)n1nnc(C#N)n1)N2C(=O)OC | 1.819 |
| CCO[C@@H]1N[C@@]2(Cl)[C@H]1O[C@H](C(=O)n1nnc(C#N)n1)N2C(=O)OC | 1.705 |
| CCO[C@@H]1N[C@@]2(Cl)[C@@H]1O[C@H](C(=O)n1nnc(C#N)n1)N2C(=O)OC | 0.000 |

**C10H14O3S (±0.03 eV)**

| isomer | relative enthalpy (eV) |
| --- | --- |
| COS(=O)(=O)c1cccc(C(C)C)c1 | 0.239 |
| CC(C)COS(=O)(=O)c1ccccc1 | 0.181 |
| CC(C)c1ccc(OS(C)(=O)=O)cc1 | 0.088 |
| COC(=O)c1cc(C(C)(C)C)oc1S | 0.000 |

**C11H21F3N6OSSi (±0.014 eV)**

| isomer | relative enthalpy (eV) |
| --- | --- |
| CN([C@@H]1OCS[C@@H](NCc2nnn[nH]2)[C@@H]1C(F)(F)F)[Si](C)(C)C | 0.285 |
| CN([C@@H]1OCS[C@H](NCc2nnn[nH]2)[C@@H]1C(F)(F)F)[Si](C)(C)C | 0.259 |
| CN([C@@H]1OCS[C@H](NCc2nnn[nH]2)[C@H]1C(F)(F)F)[Si](C)(C)C | 0.187 |
| CN([C@@H]1OCS[C@@H](NCc2nnn[nH]2)[C@H]1C(F)(F)F)[Si](C)(C)C | 0.000 |

**C6H9BrN2O2 (±0.02 eV)**

| isomer | relative enthalpy (eV) |
| --- | --- |
| N#CC[C@@H](CO)C(=O)NCBr | 1.358 |
| NC(=O)N1CC[C@@H](Br)CC1=O | 0.000 |